## Bonds broken and formed, calculated (gas phase, 298.15 K, bond dissociation enthalpies in kcal/mol, ±0.4 kcal/mol)

CCCF + ClCl -> CCl + FCCCl
Broken: C-C in CCCF 90.7, Cl-Cl in ClCl 57.8
Formed: C-Cl in CCl 83.6, C-Cl in FCCCl 84.2
ΔH = 148.5 - 167.8 = -19.3 kcal/mol